Enthalpies of isomers of C8H10O2S, computed (isolated molecules, 298.15 K, ±0.5 kcal/mol)

isomer,relative enthalpy (kcal/mol)
C[C@@H](O)C(=O)Cc1cccs1,0.0
COC(=O)[C@H]1C=C[C@@H](S)C=C1,11.2
Cc1cc(OCS)ccc1O,3.2
C#CCC=C=CCS(C)(=O)=O,79.2